## Tautomers (calculated, gas phase, 298.15 K, ±0.4 kcal/mol)

tautomer A: tautomer B, ΔH (A to B) (kcal/mol), ΔG (A to B) (kcal/mol)
- CC(=O)C=C(N)O: C=C(O)C=C(N)O, 24.3, 24.5
- CC(=O)C=C(N)O: C=C(O)CC(N)=O, 7.0, 7.1
- CC(=O)C=C(N)O: CC(=O)CC(N)=O, -3.7, -4.2
- CC(=O)C=C(N)O: CC(O)=CC(=N)O, 9.2, 10.0
- CC(=O)C=C(O)B(O)O: C=C(O)C=C(O)B(O)O, 18.3, 18.5
- CC(=O)C=C(O)B(O)O: CC(O)=CC(=O)B(O)O, 2.2, 2.6
- CC(=O)C=C(O)B(O)O: C=C(O)CC(=O)B(O)O, 18.2, 18.3
- CC(=O)C=C(O)B(O)O: CC(=O)CC(=O)B(O)O, 6.7, 6.6
- CC(=O)C=C(O)C#N: CC(O)=CC(=O)C#N, -0.2, 0.0
- CC(=O)C=C(O)C#N: C=C(O)CC(=O)C#N, 15.9, 15.3
- CC(=O)C=C(O)C#N: CC(=O)CC(=O)C#N, 5.7, 4.4
- CC(=O)C=C(O)C#N: C=C(O)C=C(O)C#N, 15.2, 15.5
- CC(=O)C=C(O)C(C)=O: CC(=O)CC(=O)C(C)=O, 3.7, 2.6
- CC(=O)C=C(O)C(C)=O: C=C(O)C(O)=CC(C)=O, 8.9, 9.5
- CC(=O)C=C(O)C(C)=O: C=C(O)C=C(O)C(C)=O, 12.6, 13.3
- CC(=O)C=C(O)C(C)=O: C=C(O)C=C(O)C(=C)O, 26.9, 27.7
- CC(=O)C=C(O)C(F)(F)F: C=C(O)CC(=O)C(F)(F)F, 16.1, 16.0
- CC(=O)C=C(O)C(F)(F)F: CC(O)=CC(=O)C(F)(F)F, -0.1, 0.0
- CC(=O)C=C(O)C(F)(F)F: C=C(O)C=C(O)C(F)(F)F, 15.7, 16.0
- CC(=O)C=C(O)C(F)(F)F: CC(=O)CC(=O)C(F)(F)F, 5.5, 4.5
- CC(=O)C=C(O)C(F)F: C=C(O)CC(=O)C(F)F, 15.3, 15.2
- CC(=O)C=C(O)C(F)F: CC(O)=CC(O)=C(F)F, 22.9, 22.7
- CC(=O)C=C(O)C(F)F: CC(=O)CC(O)=C(F)F, 17.2, 16.8
- CC(=O)C=C(O)C(F)F: C=C(O)CC(O)=C(F)F, 29.8, 29.9